# Electron affinities of radicals, calculated (gas phase, 298.15 K, from a machine-learned potential, ±1.8 kJ/mol)

radical: anion; electron affinity (kJ/mol)
C=CC=CCC[O]: C=CC=CCC[O-]; 198